## Geometry, computed (isolated molecules, Å, at the energy minimum)

33
C12H14N4O2S
C 0.477 0.162 -2.919
H 2.001 2.809 1.200
H 0.569 3.705 1.694
C 0.419 1.557 1.939
H -2.551 -4.111 -0.980
C 0.558 1.456 -0.905
C 0.961 0.284 1.298
C 0.776 0.271 -0.197
C 0.404 1.389 -2.288
N -1.442 -1.856 0.934
H 0.429 -0.567 1.721
H 0.220 2.291 -2.856
H 1.132 -2.224 0.783
C 0.809 -0.927 -0.935
H 1.830 -2.791 -0.746
H -4.402 -3.036 0.499
C 0.988 -2.280 -0.291
H 0.374 0.081 -3.993
H 3.263 0.811 0.852
N -2.426 -3.390 -0.294
C 0.396 2.798 -0.225
N 0.673 -0.983 -2.258
O -0.970 3.205 -0.297
H -1.515 2.491 0.045
C -1.262 -2.771 0.024
H 0.929 3.551 -0.806
O -0.137 -3.136 -0.575
S 2.714 -0.033 1.733
H 0.709 1.583 2.987
N -2.804 -1.864 1.239
H -0.674 1.508 1.911
C 0.908 2.793 1.205
C -3.358 -2.778 0.500

Structure: O[C@H]1CC[C@H](S)c2c1ccnc2COc1nnc[nH]1

47
C21H24N2
C 1.892 1.995 2.781
H 1.263 -4.919 -2.255
H 1.709 0.696 0.182
C -2.984 -1.339 -2.254
H 0.049 -4.924 -0.979
H 1.724 2.572 3.693
H -1.161 -1.360 3.572
C 0.250 0.205 3.165
H -0.939 3.320 0.084
C 2.079 1.617 -0.273
H 0.462 3.732 1.066
H -3.591 1.118 -1.562
H 1.532 -2.511 -2.078
H 3.842 1.508 0.945
C -0.329 1.779 1.424
H 3.181 3.460 2.289
H 0.296 1.969 -1.392
H 1.272 3.408 -1.157
C -1.514 1.050 1.211
C -2.801 0.726 -0.930
N -2.595 -2.516 -2.760
C 0.902 2.508 -0.659
H 2.583 1.180 3.050
H -0.298 -0.409 -0.409
C 0.569 1.336 2.411
C -1.816 -0.067 1.989
C 0.781 -2.941 -1.409
C -0.940 -0.996 -1.052
C -1.384 -2.926 -2.399
C -0.935 -0.491 2.971
H 2.606 1.312 -1.181
C 0.415 -4.374 -1.847
C -0.523 -2.207 -1.566
H -1.433 -5.040 -2.866
H 0.950 -0.135 3.918
H 1.179 -2.893 -0.397
C -2.475 1.446 0.154
H -2.993 2.389 0.295
N 2.486 2.902 1.814
H 3.628 3.049 0.108
C -0.012 2.934 0.508
C -2.224 -0.543 -1.390
H -3.971 -1.002 -2.549
C -0.736 -4.205 -2.854
H -2.737 -0.604 1.804
H -0.357 -4.078 -3.872
C 3.099 2.267 0.654

Structure: C(=C/c1cccc2c1CCCCNC2)/c1cnc2c(c1)CCC2